**Tautomers, calculated (gas phase, 298.15 K, ±0.8 kcal/mol)**

tautomer A: tautomer B, ΔH (A to B) (kcal/mol), ΔG (A to B) (kcal/mol)
O=S(=O)(Nc1ccccn1)c1[nH]nc2ccccc12: O=S(=O)(N=c1cccc[nH]1)c1[nH]nc2ccccc12, 3.1, 3.2
O=S(=O)(Nc1ccccn1)c1[nH]nc2ccccc12: O=S(=O)(Nc1ccccn1)c1n[nH]c2ccccc12, -3.4, -3.4
O=S(=O)(Nc1ccccn1)c1[nH]nc2ccccc12: O=S(=O)(N=c1cccc[nH]1)c1n[nH]c2ccccc12, -0.2, -0.1